**Vibrations, computed (isolated molecules, harmonic)**

**O=[N+]([O-])c1ccc(CSSCCCO)cc1, C10H13NO3S2**

Frequencies (harmonic, cm-1): 41, 51, 64, 73, 90, 100, 102, 139, 151, 189, 216, 231, 251, 312, 351, 376, 396, 410, 423, 478, 496, 538, 546, 635, 640, 679, 684, 712, 775, 816, 835, 845, 869, 874, 890, 897, 928, 978, 990, 1035, 1068, 1073, 1088, 1115, 1138, 1154, 1166, 1198, 1214, 1230, 1263, 1275, 1291, 1329, 1335, 1349, 1386, 1389, 1448, 1457, 1476, 1477, 1485, 1526, 1535, 1580, 1649, 1654, 3001, 3036, 3050, 3060, 3074, 3093, 3125, 3137, 3188, 3198, 3226, 3231, 3809
Zero-point energy: 590.3 kJ/mol
Entropy at 298.15 K (vibrations below 60 cm^-1 counted as 60): 544.1 J/(mol K)
Rotational constants (GHz): 0.648, 0.326, 0.247

**CS(=O)(=O)c1c(C(N)=O)ncnc1C(=O)NO, C7H8N4O5S**

Frequencies (harmonic, cm-1): 42, 48, 78, 110, 130, 140, 154, 166, 198, 220, 224, 238, 263, 296, 317, 336, 358, 366, 393, 420, 425, 462, 493, 514, 548, 559, 574, 619, 642, 722, 760, 787, 797, 836, 848, 963, 989, 992, 1000, 1067, 1085, 1111, 1188, 1203, 1212, 1261, 1295, 1344, 1350, 1382, 1417, 1454, 1465, 1476, 1478, 1565, 1585, 1608, 1627, 1729, 1773, 3059, 3167, 3189, 3204, 3602, 3604, 3636, 3739
Zero-point energy: 454.0 kJ/mol
Entropy at 298.15 K (vibrations below 60 cm^-1 counted as 60): 533.5 J/(mol K)
Rotational constants (GHz): 0.716, 0.366, 0.272

**CSc1cc(Br)ccc1S[C@@H](C#N)C(=O)NCO, C11H11BrN2O2S2**

Frequencies (harmonic, cm-1): 12, 26, 41, 51, 60, 84, 96, 121, 130, 133, 162, 165, 170, 210, 266, 272, 282, 284, 340, 356, 393, 433, 446, 460, 481, 487, 539, 551, 559, 569, 676, 688, 716, 724, 743, 802, 804, 829, 865, 875, 971, 975, 992, 1015, 1058, 1060, 1094, 1096, 1112, 1140, 1159, 1173, 1276, 1276, 1289, 1304, 1310, 1358, 1401, 1412, 1444, 1474, 1479, 1496, 1507, 1563, 1586, 1606, 1748, 2287, 3047, 3077, 3111, 3143, 3149, 3153, 3198, 3222, 3233, 3564, 3805
Zero-point energy: 545.9 kJ/mol
Entropy at 298.15 K (vibrations below 60 cm^-1 counted as 60): 607.9 J/(mol K)
Rotational constants (GHz): 0.642, 0.131, 0.121